Computed conformers of CC(=O)N/C=C\C(=O)OC[S@@](C)=O (isolated molecules, atoms numbered as in the SMILES, hydrogens last, ±0.4 kJ/mol)

| conformer | shape | ΔE (kJ/mol) |
| --- | --- | --- |
| 1 | C1-C2-N4-C5 -176°; C2-N4-C5-C6 178°; C5-C6-C7-O8 -159°; C6-C7-O9-C10 -164°; C7-O9-C10-S11 107°; hydrogen bond N4-H···O13 2.10 Å | 0.00 |
| 2 | C1-C2-N4-C5 -177°; C2-N4-C5-C6 179°; C5-C6-C7-O8 2°; C6-C7-O9-C10 172°; C7-O9-C10-S11 -96°; hydrogen bond N4-H···O8 1.98 Å | 6.54 |
| 3 | C1-C2-N4-C5 -178°; C2-N4-C5-C6 180°; C5-C6-C7-O8 0°; C6-C7-O9-C10 -180°; C7-O9-C10-S11 -108°; hydrogen bond N4-H···O8 1.98 Å | 7.26 |
| 4 | C1-C2-N4-C5 178°; C2-N4-C5-C6 179°; C5-C6-C7-O8 1°; C6-C7-O9-C10 178°; C7-O9-C10-S11 -83°; hydrogen bond N4-H···O8 1.97 Å | 7.80 |
| 5 | C1-C2-N4-C5 178°; C2-N4-C5-C6 179°; C5-C6-C7-O8 1°; C6-C7-O9-C10 180°; C7-O9-C10-S11 179°; hydrogen bond N4-H···O8 1.98 Å | 9.56 |